Enthalpies of homolysis (calculated, isolated molecules, 298.15 K, some bonds left out, ±0.6 kcal/mol)

**CN1CCCOC1C(=O)c1csc(Cc2ccccc2)c1**

bond	radicals formed	enthalpy of homolysis (kcal/mol)
C-H	CN1CCCOC1C(=O)c1[c]sc(Cc2ccccc2)c1 + [H]	115.8
C-H	CN1CCCOC1C(=O)c1[c]c(Cc2ccccc2)sc1 + [H]	115.2
C-H	CN1CCCOC1C(=O)c1csc(Cc2cc[c]cc2)c1 + [H]	112.9
C-H	CN1CCCOC1C(=O)c1csc(Cc2[c]cccc2)c1 + [H]	112.7
C-H	CN1CCCOC1C(=O)c1csc(Cc2c[c]ccc2)c1 + [H]	112.6
C-C	CN1CCCOC1[C]=O + [c]1csc(Cc2ccccc2)c1	103.2
C-H	CN1C[CH]COC1C(=O)c1csc(Cc2ccccc2)c1 + [H]	101.5
C-H	CN1CC[CH]OC1C(=O)c1csc(Cc2ccccc2)c1 + [H]	97.0
C-C	CN1CCCOC1C(=O)c1c[c]sc1 + [CH2]c1ccccc1	95.9
C-H	[CH2]N1CCCOC1C(=O)c1csc(Cc2ccccc2)c1 + [H]	93.9
C-H	CN1[CH]CCOC1C(=O)c1csc(Cc2ccccc2)c1 + [H]	92.8
C-C	[CH2]c1cc(C(=O)C2OCCCN2C)cs1 + [c]1ccccc1	88.9
C-N	[CH3] + O=C(c1csc(Cc2ccccc2)c1)C1[N]CCCO1	81.6
C-H	CN1CCCOC1C(=O)c1csc([CH]c2ccccc2)c1 + [H]	80.8
C-C	CN1[CH]OCCC1 + O=[C]c1csc(Cc2ccccc2)c1	76.2

**CN1CCCS1**

bond	radicals formed	enthalpy of homolysis (kcal/mol)
C-H	CN1C[CH]CS1 + [H]	98.0
C-H	[CH2]N1CCCS1 + [H]	93.5
C-H	CN1[CH]CCS1 + [H]	91.3
C-H	CN1CC[CH]S1 + [H]	89.7
C-N	[CH3] + C1C[N]SC1	58.9

**CN1CCNC1**

bond	radicals formed	enthalpy of homolysis (kcal/mol)
C-H	CN1C[CH]NC1 + [H]	93.6
C-H	[CH2]N1CCNC1 + [H]	92.4
N-H	CN1CC[N]C1 + [H]	91.8
C-H	CN1[CH]CNC1 + [H]	91.4
C-H	CN1[CH]NCC1 + [H]	90.0
C-N	[CH3] + C1CNC[N]1	76.0

**CN1CCc2ncccc21**

bond	radicals formed	enthalpy of homolysis (kcal/mol)
C-H	CN1CCc2nc[c]cc21 + [H]	113.0
C-H	CN1CCc2ncc[c]c21 + [H]	112.4
C-H	CN1CCc2n[c]ccc21 + [H]	109.0
C-H	CN1[CH]Cc2ncccc21 + [H]	90.6
C-H	[CH2]N1CCc2ncccc21 + [H]	90.6
C-H	CN1C[CH]c2ncccc21 + [H]	85.7
C-N	[CH3] + c1cnc2c(c1)[N]CC2	69.4

**CN1CNC2(NC(=O)CC(CC(F)(F)F)n3cnnn3)CCCC12**

bond	radicals formed	enthalpy of homolysis (kcal/mol)
C-F	CN1CNC2(NC(=O)CC(C[C](F)F)n3cnnn3)CCCC12 + [F]	127.2
C-H	CN1CNC2(NC(=O)CC(CC(F)(F)F)n3[c]nnn3)CCCC12 + [H]	122.2
N-H	CN1CNC2([N]C(=O)CC(CC(F)(F)F)n3cnnn3)CCCC12 + [H]	109.0
C-N	CN1CNC2(NC(=O)C[CH]CC(F)(F)F)CCCC12 + C1=NN=N[N]1	101.4
C-H	CN1CNC2(NC(=O)CC([CH]C(F)(F)F)n3cnnn3)CCCC12 + [H]	100.9
C-H	CN1CNC2(NC(=O)CC(CC(F)(F)F)n3cnnn3)CC[CH]C12 + [H]	100.4
C-C	[CH2]C(CC(=O)NC12CCCC1N(C)CN2)n1cnnn1 + F[C](F)F	100.0
C-H	CN1CNC2(NC(=O)[CH]C(CC(F)(F)F)n3cnnn3)CCCC12 + [H]	98.9
C-H	CN1CNC2(NC(=O)CC(CC(F)(F)F)n3cnnn3)[CH]CCC12 + [H]	98.6
C-N	CN1CNC2([NH])CCCC12 + O=[C]CC(CC(F)(F)F)n1cnnn1	97.0
C-N	CN1CN[C]2CCCC21 + [NH]C(=O)CC(CC(F)(F)F)n1cnnn1	96.8
C-H	CN1CNC2(NC(=O)C[C](CC(F)(F)F)n3cnnn3)CCCC12 + [H]	96.7
C-H	CN1CNC2(NC(=O)CC(CC(F)(F)F)n3cnnn3)C[CH]CC12 + [H]	96.3
C-H	CN1CNC2(NC(=O)CC(CC(F)(F)F)n3cnnn3)CCC[C]12 + [H]	92.8
N-H	CN1C[N]C2(NC(=O)CC(CC(F)(F)F)n3cnnn3)CCCC12 + [H]	92.8
C-H	[CH2]N1CNC2(NC(=O)CC(CC(F)(F)F)n3cnnn3)CCCC12 + [H]	91.0
C-H	CN1[CH]NC2(NC(=O)CC(CC(F)(F)F)n3cnnn3)CCCC12 + [H]	88.8
C-C	CN1CNC2(N[C]=O)CCCC12 + [CH2]C(CC(F)(F)F)n1cnnn1	87.0
C-C	CN1CNC2(NC(=O)C[CH]n3cnnn3)CCCC12 + [CH2]C(F)(F)F	86.5
C-C	[CH2]C(=O)NC12CCCC1N(C)CN2 + FC(F)(F)C[CH]n1cnnn1	83.9
C-N	[CH3] + O=C(CC(CC(F)(F)F)n1cnnn1)NC12CCCC1[N]CN2	73.9

**CN1COCC23CCCC2CSC13[Si](C)(C)C**

bond	radicals formed	enthalpy of homolysis (kcal/mol)
C-H	[CH2][Si](C)(C)C12SCC3CCCC31COCN2C + [H]	100.5
C-H	CN1COCC23CCC[C]2CSC13[Si](C)(C)C + [H]	99.3
C-H	CN1COCC23CC[CH]C2CSC13[Si](C)(C)C + [H]	96.8
C-H	CN1COCC23C[CH]CC2CSC13[Si](C)(C)C + [H]	96.4
C-H	CN1COCC23[CH]CCC2CSC13[Si](C)(C)C + [H]	96.2
C-H	CN1CO[CH]C23CCCC2CSC13[Si](C)(C)C + [H]	95.4
C-H	CN1[CH]OCC23CCCC2CSC13[Si](C)(C)C + [H]	93.7
C-H	[CH2]N1COCC23CCCC2CSC13[Si](C)(C)C + [H]	91.5
C-H	CN1COCC23CCCC2[CH]SC13[Si](C)(C)C + [H]	91.1
C-Si	CN1COCC23CCCC2CSC13[Si](C)C + [CH3]	91.0
C-Si	CN1COCC23CCCC2CS[C]13 + C[Si](C)C	72.9
C-N	[CH3] + C[Si](C)(C)C12[N]COCC13CCCC3CS2	71.9

**CN1CSC2(S(=O)(=O)c3cccc4c3CCN4)C(N)CCCOC12**

bond	radicals formed	enthalpy of homolysis (kcal/mol)
C-H	CN1CSC2(S(=O)(=O)c3[c]ccc4c3CCN4)C(N)CCCOC12 + [H]	114.4
C-H	CN1CSC2(S(=O)(=O)c3cc[c]c4c3CCN4)C(N)CCCOC12 + [H]	113.5
C-H	CN1CSC2(S(=O)(=O)c3c[c]cc4c3CCN4)C(N)CCCOC12 + [H]	112.9
N-H	CN1CSC2(S(=O)(=O)c3cccc4c3CCN4)C([NH])CCCOC12 + [H]	100.6
C-H	CN1CSC2(S(=O)(=O)c3cccc4c3CCN4)C(N)[CH]CCOC12 + [H]	98.5
C-H	CN1CSC2(S(=O)(=O)c3cccc4c3CCN4)C(N)C[CH]COC12 + [H]	97.9
C-H	CN1CSC2(S(=O)(=O)c3cccc4c3CCN4)C(N)CC[CH]OC12 + [H]	97.0
C-H	[CH2]N1CSC2(S(=O)(=O)c3cccc4c3CCN4)C(N)CCCOC12 + [H]	92.8
C-H	CN1CSC2(S(=O)(=O)c3cccc4c3C[CH]N4)C(N)CCCOC12 + [H]	90.8
C-H	CN1CSC2(S(=O)(=O)c3cccc4c3CCN4)[C]1OCCCC2N + [H]	88.3
C-H	CN1CSC2(S(=O)(=O)c3cccc4c3CCN4)[C](N)CCCOC12 + [H]	87.6
C-H	CN1[CH]SC2(S(=O)(=O)c3cccc4c3CCN4)C(N)CCCOC12 + [H]	87.3
N-H	CN1CSC2(S(=O)(=O)c3cccc4c3CC[N]4)C(N)CCCOC12 + [H]	84.3
C-H	CN1CSC2(S(=O)(=O)c3cccc4c3[CH]CN4)C(N)CCCOC12 + [H]	83.6
C-N	CN1CSC2(S(=O)(=O)c3cccc4c3CCN4)[CH]CCCOC12 + [NH2]	82.0
C-N	[CH3] + NC1CCCOC2[N]CSC12S(=O)(=O)c1cccc2c1CCN2	81.2
C-S	CN1CSC2([S](=O)=O)C(N)CCCOC12 + [c]1cccc2c1CCN2	80.4
C-S	CN1CS[C]2C(N)CCCOC21 + O=[S](=O)c1cccc2c1CCN2	61.1

**CN1CSCC(CO)(C(C)(C)C)C1**

bond	radicals formed	enthalpy of homolysis (kcal/mol)
O-H	CN1CSCC(C[O])(C(C)(C)C)C1 + [H]	103.2
C-H	[CH2]C(C)(C)C1(CO)CSCN(C)C1 + [H]	100.9
C-O	[CH2]C1(C(C)(C)C)CSCN(C)C1 + [OH]	94.6
C-H	CN1CS[CH]C(CO)(C(C)(C)C)C1 + [H]	92.8
C-H	CN1[CH]C(CO)(C(C)(C)C)CSC1 + [H]	91.9
C-H	CN1CSCC([CH]O)(C(C)(C)C)C1 + [H]	91.9
C-C	C[C](C)C1(CO)CSCN(C)C1 + [CH3]	83.7
C-C	CN1CSC[C](C(C)(C)C)C1 + [CH2]O	80.7
C-N	[CH3] + CC(C)(C)C1(CO)C[N]CSC1	78.4
C-C	CN1CSC[C](CO)C1 + C[C](C)C	76.9